**Enthalpies of homolysis, computed (gas phase, 298.15 K, ±0.4 kcal/mol)**

FC([SiH3])CC1CC1:

bond	radicals formed	enthalpy of homolysis (kcal/mol)
C-Si	F[CH]CC1CC1 + [SiH3]	80.6
C-C	F[CH][SiH3] + [CH2]C1CC1	82.9
Si-H	FC([SiH2])CC1CC1 + hydrogen atom, [H]	92.4
C-H	F[C]([SiH3])CC1CC1 + hydrogen atom, [H]	92.8
C-H	FC([SiH3])[CH]C1CC1 + hydrogen atom, [H]	95.7
C-C	[CH2]C(F)[SiH3] + [CH]1CC1	97.3
C-F	fluorine atom, [F] + [SiH3][CH]CC1CC1	105.6
C-H	FC([SiH3])C[C]1CC1 + hydrogen atom, [H]	106.6
C-H	FC([SiH3])CC1[CH]C1 + hydrogen atom, [H]	108.8

Cc1cccnc1CN:

bond	radicals formed	enthalpy of homolysis (kcal/mol)
C-N	[CH2]c1ncccc1C + amino radical, [NH2]	74.5
C-H	Cc1cccnc1[CH]N + hydrogen atom, [H]	76.1
C-H	[CH2]c1cccnc1CN + hydrogen atom, [H]	90.0
C-C	Cc1[c]nccc1 + [CH2]N	91.5
N-H	Cc1cccnc1C[NH] + hydrogen atom, [H]	99.5
C-C	methyl radical, [CH3] + NCc1[c]cccn1	103.5
C-H	Cc1cc[c]nc1CN + hydrogen atom, [H]	107.5
C-H	Cc1[c]ccnc1CN + hydrogen atom, [H]	111.8
C-H	Cc1c[c]cnc1CN + hydrogen atom, [H]	113.4

CC#CCBr:

bond	radicals formed	enthalpy of homolysis (kcal/mol)
C-Br	[CH2]C#CC + bromine atom, [Br]	57.0
C-H	CC#C[CH]Br + hydrogen atom, [H]	88.1
C-H	[CH2]C#CCBr + hydrogen atom, [H]	90.8
C-C	[C]#CC + [CH2]Br	121.8
C-C	methyl radical, [CH3] + [C]#CCBr	126.9

NC(=S)NO:

bond	radicals formed	enthalpy of homolysis (kcal/mol)
N-O	[NH]C(N)=S + hydroxyl radical, [OH]	56.4
O-H	NC(=S)N[O] + hydrogen atom, [H]	73.1
C-N	N[C]=S + [NH]O	74.8
N-H	NC(=S)[N]O + hydrogen atom, [H]	79.5
C-N	amino radical, [NH2] + ON[C]=S	93.3
N-H	[NH]C(=S)NO + hydrogen atom, [H]	98.9